Relaxed molecules, calculated positions (Å). Atoms in the order of the SMILES, hydrogens last

O=C(CC(F)F)O/N=C\[SiH3]:

O1: at (-1.609, 1.504, -0.334)
C2: at (-0.586, 0.886, -0.299)
C3: at (0.750, 1.408, -0.752)
C4: at (0.665, 2.880, -1.060)
F5: at (0.584, 3.586, 0.095)
F6: at (1.811, 3.263, -1.683)
O7: at (-0.634, -0.397, 0.175)
N8: at (0.608, -1.086, 0.114)
C9: at (0.452, -2.252, 0.613)
Si10: at (-1.163, -2.918, 1.331)
H11: at (1.065, 0.863, -1.641)
H12: at (1.511, 1.242, 0.006)
H13: at (-0.179, 3.157, -1.686)
H14: at (1.370, -2.831, 0.585)
H15: at (-0.862, -4.264, 1.846)
H16: at (-1.608, -2.043, 2.425)
H17: at (-2.173, -2.998, 0.267)

Angles: O1–C2–C3 125°, O1–C2–O7 118°, C3–C2–O7 117°, C2–C3–C4 111°, C3–C4–F5 110°, C3–C4–F6 109°, F5–C4–F6 107°, C2–O7–N8 114°, O7–N8–C9 109°, N8–C9–Si10 125°

C[S@@](=O)[C@H]1CCC=C1C(F)F:

C1: at (1.234, -2.332, 1.174)
S2: at (0.161, -1.717, -0.129)
O3: at (-1.188, -2.270, 0.154)
C4: at (0.154, 0.026, 0.420)
C5: at (1.396, 0.755, -0.117)
C6: at (0.943, 1.415, -1.433)
C7: at (-0.552, 1.478, -1.286)
C8: at (-0.982, 0.733, -0.267)
C9: at (-2.397, 0.562, 0.169)
F10: at (-2.506, 0.933, 1.480)
F11: at (-3.211, 1.380, -0.545)
H12: at (0.737, -2.164, 2.127)
H13: at (1.366, -3.396, 1.001)
H14: at (2.197, -1.826, 1.135)
H15: at (0.062, 0.019, 1.507)
H16: at (2.250, 0.091, -0.255)
H17: at (1.687, 1.519, 0.603)
H18: at (1.214, 0.812, -2.303)
H19: at (1.388, 2.399, -1.574)
H20: at (-1.198, 2.042, -1.942)
H21: at (-2.757, -0.461, 0.082)

Angles: C1–S2–O3 106°, C1–S2–C4 96°, O3–S2–C4 107°, S2–C4–C5 110°, S2–C4–C8 108°, C5–C4–C8 103°, C4–C5–C6 105°, C5–C6–C7 103°, C6–C7–C8 112°, C4–C8–C7 112°, C4–C8–C9 122°, C7–C8–C9 126°, C8–C9–F10 109°, C8–C9–F11 110°, F10–C9–F11 107°

C/C=C/[C@@H]1C[C@H]1OC(C)=O:

C1: at (1.260, 1.683, -3.366)
C2: at (1.366, 0.818, -2.152)
C3: at (0.684, 1.021, -1.024)
C4: at (0.752, 0.164, 0.180)
C5: at (1.216, -1.273, 0.122)
C6: at (-0.222, -0.961, 0.332)
O7: at (-0.722, -1.248, 1.621)
C8: at (-1.792, -0.504, 1.986)
C9: at (-2.251, -0.875, 3.363)
O10: at (-2.289, 0.330, 1.278)
H11: at (0.918, 1.109, -4.228)
H12: at (0.563, 2.503, -3.203)
H13: at (2.231, 2.105, -3.629)
H14: at (2.051, -0.021, -2.206)
H15: at (0.005, 1.866, -0.960)
H16: at (0.968, 0.674, 1.111)
H17: at (1.761, -1.647, 0.975)
H18: at (1.502, -1.691, -0.832)
H19: at (-0.934, -1.130, -0.462)
H20: at (-2.515, -1.930, 3.389)
H21: at (-1.442, -0.720, 4.073)
H22: at (-3.108, -0.268, 3.632)

Angles: C1–C2–C3 124°, C2–C3–C4 125°, C3–C4–C5 122°, C3–C4–C6 119°, C5–C4–C6 59°, C4–C5–C6 60°, C4–C6–C5 61°, C4–C6–O7 118°, C5–C6–O7 115°, C6–O7–C8 114°, O7–C8–C9 111°, O7–C8–O10 123°, C9–C8–O10 126°

C[S@@](=O)/C=C\c1ccc(C#N)cc1:

C1: at (-0.118, 1.199, 3.818)
S2: at (-0.178, 1.282, 2.027)
O3: at (0.165, 2.679, 1.658)
C4: at (1.266, 0.271, 1.768)
C5: at (1.460, -0.441, 0.650)
C6: at (0.590, -0.501, -0.532)
C7: at (-0.086, 0.622, -1.021)
C8: at (-0.902, 0.515, -2.139)
C9: at (-1.043, -0.714, -2.784)
C10: at (-1.886, -0.826, -3.939)
N11: at (-2.565, -0.924, -4.873)
C12: at (-0.353, -1.836, -2.318)
C13: at (0.465, -1.720, -1.208)
H14: at (-0.939, 1.810, 4.187)
H15: at (-0.244, 0.166, 4.134)
H16: at (0.834, 1.606, 4.156)
H17: at (2.005, 0.266, 2.560)
H18: at (2.353, -1.055, 0.605)
H19: at (0.046, 1.587, -0.551)
H20: at (-1.421, 1.382, -2.519)
H21: at (-0.457, -2.781, -2.831)
H22: at (1.005, -2.586, -0.848)

Angles: C1–S2–O3 106°, C1–S2–C4 95°, O3–S2–C4 108°, S2–C4–C5 123°, C4–C5–C6 127°, C5–C6–C7 122°, C5–C6–C13 119°, C7–C6–C13 119°, C6–C7–C8 120°, C7–C8–C9 120°, C8–C9–C10 120°, C8–C9–C12 120°, C10–C9–C12 120°, C9–C10–N11 180°, C9–C12–C13 119°, C6–C13–C12 121°